**Calculated enthalpies of homolysis (gas phase, 298.15 K, ±0.5 kcal/mol)**

**C=CC1CCN(SC)CC1**

| bond | radicals formed | enthalpy of homolysis (kcal/mol) |
| --- | --- | --- |
| C-C | [CH]=C + CSN1CC[CH]CC1 | 100.2 |
| N-S | C=CC1CC[N]CC1 + C[S] | 62.4 |
| C-S | C=CC1CCN([S])CC1 + [CH3] | 57.8 |
| C-H | [CH]=CC1CCN(SC)CC1 + [H] | 111.0 |
| C-H | C=[C]C1CCN(SC)CC1 + [H] | 108.0 |
| C-H | C=C[C]1CCN(SC)CC1 + [H] | 84.0 |
| C-H | C=CC1[CH]CN(SC)CC1 + [H] | 100.8 |
| C-H | C=CC1C[CH]N(SC)CC1 + [H] | 92.8 |
| C-H | [CH2]SN1CCC(C=C)CC1 + [H] | 94.0 |

**CC(C)C1Oc2ccc(O)c(S(=O)(=O)Nc3cnsc3)c2C1N**

| bond | radicals formed | enthalpy of homolysis (kcal/mol) |
| --- | --- | --- |
| C-C | [CH3] + C[CH]C1Oc2ccc(O)c(S(=O)(=O)Nc3cnsc3)c2C1N | 89.4 |
| C-C | C[CH]C + NC1[CH]Oc2ccc(O)c(S(=O)(=O)Nc3cnsc3)c21 | 85.8 |
| C-O | CC(C)C1Oc2cc[c]c(S(=O)(=O)Nc3cnsc3)c2C1N + [OH] | 116.0 |
| C-S | CC(C)C1Oc2ccc(O)[c]c2C1N + O=[S](=O)Nc1cnsc1 | 95.5 |
| N-S | CC(C)C1Oc2ccc(O)c([S](=O)=O)c2C1N + [NH]c1cnsc1 | 65.8 |
| C-N | CC(C)C1Oc2ccc(O)c(S([NH])(=O)=O)c2C1N + [c]1cnsc1 | 108.0 |
| C-N | CC(C)C1[CH]c2c(ccc(O)c2S(=O)(=O)Nc2cnsc2)O1 + [NH2] | 74.2 |
| C-H | [CH2]C(C)C1Oc2ccc(O)c(S(=O)(=O)Nc3cnsc3)c2C1N + [H] | 102.1 |
| C-H | C[C](C)C1Oc2ccc(O)c(S(=O)(=O)Nc3cnsc3)c2C1N + [H] | 97.2 |
| C-H | CC(C)[C]1Oc2ccc(O)c(S(=O)(=O)Nc3cnsc3)c2C1N + [H] | 94.1 |
| C-H | CC(C)C1Oc2[c]cc(O)c(S(=O)(=O)Nc3cnsc3)c2C1N + [H] | 115.0 |
| C-H | CC(C)C1Oc2c[c]c(O)c(S(=O)(=O)Nc3cnsc3)c2C1N + [H] | 115.1 |
| O-H | CC(C)C1Oc2ccc([O])c(S(=O)(=O)Nc3cnsc3)c2C1N + [H] | 86.9 |
| N-H | CC(C)C1Oc2ccc(O)c(S(=O)(=O)[N]c3cnsc3)c2C1N + [H] | 92.9 |
| C-H | CC(C)C1Oc2ccc(O)c(S(=O)(=O)Nc3[c]nsc3)c2C1N + [H] | 110.6 |
| C-H | CC(C)C1Oc2ccc(O)c(S(=O)(=O)Nc3[c]snc3)c2C1N + [H] | 117.7 |
| C-H | CC(C)C1Oc2ccc(O)c(S(=O)(=O)Nc3cnsc3)c2[C]1N + [H] | 82.6 |
| N-H | CC(C)C1Oc2ccc(O)c(S(=O)(=O)Nc3cnsc3)c2C1[NH] + [H] | 102.3 |

**CONC1CCCCOC1C(Cl)(NCC(F)F)c1ncns1**

| bond | radicals formed | enthalpy of homolysis (kcal/mol) |
| --- | --- | --- |
| C-O | [CH3] + [O]NC1CCCCOC1C(Cl)(NCC(F)F)c1ncns1 | 51.2 |
| N-O | C[O] + [NH]C1CCCCOC1C(Cl)(NCC(F)F)c1ncns1 | 56.3 |
| C-N | CO[NH] + FC(F)CNC(Cl)(c1ncns1)C1[CH]CCCCO1 | 66.4 |
| C-C | CONC1[CH]OCCCC1 + FC(F)CN[C](Cl)c1ncns1 | 69.4 |
| C-Cl | CONC1CCCCOC1[C](NCC(F)F)c1ncns1 + [Cl] | 65.9 |
| C-N | CONC1CCCCOC1[C](Cl)c1ncns1 + [NH]CC(F)F | 75.1 |
| C-N | CONC1CCCCOC1C([NH])(Cl)c1ncns1 + [CH2]C(F)F | 88.2 |
| C-C | [CH2]NC(Cl)(c1ncns1)C1OCCCCC1NOC + F[CH]F | 88.5 |
| C-F | CONC1CCCCOC1C(Cl)(NC[CH]F)c1ncns1 + [F] | 122.1 |
| C-C | CONC1CCCCOC1[C](Cl)NCC(F)F + [c]1ncns1 | 98.6 |
| C-H | [CH2]ONC1CCCCOC1C(Cl)(NCC(F)F)c1ncns1 + [H] | 97.3 |
| N-H | CO[N]C1CCCCOC1C(Cl)(NCC(F)F)c1ncns1 + [H] | 80.7 |
| C-H | CON[C]1CCCCOC1C(Cl)(NCC(F)F)c1ncns1 + [H] | 93.1 |
| C-H | CONC1[CH]CCCOC1C(Cl)(NCC(F)F)c1ncns1 + [H] | 97.4 |
| C-H | CONC1C[CH]CCOC1C(Cl)(NCC(F)F)c1ncns1 + [H] | 97.2 |
| C-H | CONC1CC[CH]COC1C(Cl)(NCC(F)F)c1ncns1 + [H] | 98.6 |
| C-H | CONC1CCC[CH]OC1C(Cl)(NCC(F)F)c1ncns1 + [H] | 97.6 |
| C-H | CONC1CCCCO[C]1C(Cl)(NCC(F)F)c1ncns1 + [H] | 95.6 |
| N-H | CONC1CCCCOC1C(Cl)([N]CC(F)F)c1ncns1 + [H] | 99.9 |
| C-H | CONC1CCCCOC1C(Cl)(N[CH]C(F)F)c1ncns1 + [H] | 92.9 |
| C-H | CONC1CCCCOC1C(Cl)(NC[C](F)F)c1ncns1 + [H] | 102.7 |
| C-H | CONC1CCCCOC1C(Cl)(NCC(F)F)c1n[c]ns1 + [H] | 113.4 |

**COC(=O)CN(C)C(=O)COC(C)=O**

| bond | radicals formed | enthalpy of homolysis (kcal/mol) |
| --- | --- | --- |
| C-O | [CH3] + CC(=O)OCC(=O)N(C)CC([O])=O | 89.4 |
| C-O | C[O] + CC(=O)OCC(=O)N(C)C[C]=O | 100.7 |
| C-C | CO[C]=O + [CH2]N(C)C(=O)COC(C)=O | 85.6 |
| C-N | [CH2]C(=O)OC + C[N]C(=O)COC(C)=O | 85.1 |
| C-N | COC(=O)C[N]C(=O)COC(C)=O + [CH3] | 89.4 |
| C-N | C[N]CC(=O)OC + CC(=O)OC[C]=O | 93.9 |
| C-C | COC(=O)CN(C)[C]=O + [CH2]OC(C)=O | 84.5 |
| C-O | [CH2]C(=O)N(C)CC(=O)OC + CC([O])=O | 83.9 |
| C-O | COC(=O)CN(C)C(=O)C[O] + C[C]=O | 100.1 |
| C-C | COC(=O)CN(C)C(=O)CO[C]=O + [CH3] | 95.9 |
| C-H | [CH2]OC(=O)CN(C)C(=O)COC(C)=O + [H] | 99.9 |
| C-H | COC(=O)[CH]N(C)C(=O)COC(C)=O + [H] | 88.3 |
| C-H | [CH2]N(CC(=O)OC)C(=O)COC(C)=O + [H] | 93.9 |
| C-H | COC(=O)CN(C)C(=O)[CH]OC(C)=O + [H] | 94.0 |
| C-H | [CH2]C(=O)OCC(=O)N(C)CC(=O)OC + [H] | 98.9 |

**CN=C(CC(F)(F)F)OC**

| bond | radicals formed | enthalpy of homolysis (kcal/mol) |
| --- | --- | --- |
| C-N | [CH3] + COC(=[N])CC(F)(F)F | 80.5 |
| C-C | CN=[C]OC + [CH2]C(F)(F)F | 94.1 |
| C-C | [CH2]C(=NC)OC + F[C](F)F | 91.8 |
| C-F | CN=C(C[C](F)F)OC + [F] | 127.4 |
| C-O | CN=[C]CC(F)(F)F + C[O] | 95.2 |
| C-O | CN=C([O])CC(F)(F)F + [CH3] | 72.3 |
| C-H | [CH2]N=C(CC(F)(F)F)OC + [H] | 89.5 |
| C-H | CN=C([CH]C(F)(F)F)OC + [H] | 97.3 |
| C-H | [CH2]OC(CC(F)(F)F)=NC + [H] | 99.2 |

**C=CC(=O)N=[N+]=[N-]**

| bond | radicals formed | enthalpy of homolysis (kcal/mol) |
| --- | --- | --- |
| C-C | [CH]=C + [N-]=[N+]=N[C]=O | 101.4 |
| C-N | C=C[C]=O + [N]=[N+]=[N-] | 78.1 |
| C-H | [CH]=CC(=O)N=[N+]=[N-] + [H] | 111.9 |
| C-H | C=[C]C(=O)N=[N+]=[N-] + [H] | 112.6 |

**CN(C)CNC(=O)OCO**

| bond | radicals formed | enthalpy of homolysis (kcal/mol) |
| --- | --- | --- |
| C-N | [CH3] + C[N]CNC(=O)OCO | 80.8 |
| C-N | C[N]C + [CH2]NC(=O)OCO | 76.2 |
| C-N | [CH2]N(C)C + [NH]C(=O)OCO | 91.8 |
| C-N | CN(C)C[NH] + O=[C]OCO | 103.9 |
| C-O | CN(C)CN[C]=O + [O]CO | 98.5 |
| C-O | CN(C)CNC([O])=O + [CH2]O | 93.3 |
| C-O | [CH2]OC(=O)NCN(C)C + [OH] | 100.8 |
| C-H | [CH2]N(C)CNC(=O)OCO + [H] | 92.9 |
| C-H | CN(C)[CH]NC(=O)OCO + [H] | 93.9 |
| N-H | CN(C)C[N]C(=O)OCO + [H] | 108.2 |
| C-H | CN(C)CNC(=O)O[CH]O + [H] | 97.9 |
| O-H | CN(C)CNC(=O)OC[O] + [H] | 107.1 |

**CCc1nccc(OC(C)=O)n1**

| bond | radicals formed | enthalpy of homolysis (kcal/mol) |
| --- | --- | --- |
| C-C | [CH3] + [CH2]c1nccc(OC(C)=O)n1 | 80.4 |
| C-C | [CH2]C + CC(=O)Oc1ccn[c]n1 | 102.2 |
| C-O | CCc1n[c]ccn1 + CC([O])=O | 97.8 |
| C-O | CCc1nccc([O])n1 + C[C]=O | 85.2 |
| C-C | CCc1nccc(O[C]=O)n1 + [CH3] | 92.3 |
| C-H | [CH2]Cc1nccc(OC(C)=O)n1 + [H] | 102.3 |
| C-H | C[CH]c1nccc(OC(C)=O)n1 + [H] | 88.3 |
| C-H | CCc1n[c]cc(OC(C)=O)n1 + [H] | 107.5 |
| C-H | CCc1nc[c]c(OC(C)=O)n1 + [H] | 114.8 |
| C-H | [CH2]C(=O)Oc1ccnc(CC)n1 + [H] | 98.5 |